## Enthalpies of isomers, computed (gas phase, 298.15 K)

### C4H5NO2 (±0.17 kcal/mol)

| isomer | enthalpy above the lowest of these (kcal/mol) |
| --- | --- |
| C#C/C(CO)=N/O | 1.4 |
| C#C/C(CO)=N\O | 0.0 |

### C13H11Cl (±0.2 kcal/mol)

| isomer | enthalpy above the lowest of these (kcal/mol) |
| --- | --- |
| Clc1ccc([C@@H]2[C@@H]3C=CC=C[C@@H]32)cc1 | 1.6 |
| Clc1ccc([C@H]2[C@@H]3C=CC=C[C@@H]32)cc1 | 0.0 |

### C8H13FO2 (±0.5 kcal/mol)

| isomer | enthalpy above the lowest of these (kcal/mol) |
| --- | --- |
| C=CCC[C@@H](C)OC(=O)CF | 23.8 |
| COC(=O)[C@@H]1CCC[C@@H](F)C1 | 0.0 |

### C6H8N2O2 (±0.2 kcal/mol)

| isomer | enthalpy above the lowest of these (kcal/mol) |
| --- | --- |
| CO/C=N\C(=O)CCC#N | 4.4 |
| CO/C=N/C(=O)CCC#N | 0.0 |

### C5H6F3NO3S (±0.2 kcal/mol)

| isomer | enthalpy above the lowest of these (kcal/mol) |
| --- | --- |
| CS(=O)(=O)/C=N/C(=O)CC(F)(F)F | 0.8 |
| CS(=O)(=O)/C=N\C(=O)CC(F)(F)F | 0.0 |

### C5H12BNO4S2 (±0.2 kcal/mol)

| isomer | enthalpy above the lowest of these (kcal/mol) |
| --- | --- |
| NS(=O)(=O)[C@@H]1CCC[C@H](B(O)O)S1 | 0.8 |
| NS(=O)(=O)[C@@H]1CCC[C@@H](B(O)O)S1 | 0.0 |

### C5H9BO3 (±0.19 kcal/mol)

| isomer | enthalpy above the lowest of these (kcal/mol) |
| --- | --- |
| C=COC/C=C\B(O)O | 0.8 |
| C=COC/C=C/B(O)O | 0.0 |

### C6H10O2S (±0.4 kcal/mol)

| isomer | enthalpy above the lowest of these (kcal/mol) |
| --- | --- |
| C=C[C@@H](S)O/C=C\CO | 61.7 |
| CSC[C@@H](C=O)CC=O | 33.2 |
| C=CCSCC(=O)OC | 30.1 |
| O=C(O)C1CCSCC1 | 0.0 |